# Bond strengths (calculated, isolated molecules, 298.15 K, ±0.6 kcal/mol)

## NC(=O)c1ccc2nc(F)[nH]c2c1

bond: radicals formed | bond dissociation enthalpy (kcal/mol)
N-H: NC(=O)c1ccc2c(c1)[N]C(F)=N2 + [H] (hydrogen atom) | 97.0
C-N: [NH2] (amino radical) + O=[C]c1ccc2nc(F)[nH]c2c1 | 98.1
C-C: N[C]=O + Fc1nc2cc[c]cc2[nH]1 | 101.9
N-H: [NH]C(=O)c1ccc2nc(F)[nH]c2c1 + [H] (hydrogen atom) | 110.4
C-H: NC(=O)c1[c]cc2nc(F)[nH]c2c1 + [H] (hydrogen atom) | 111.2
C-H: NC(=O)c1[c]c2[nH]c(F)nc2cc1 + [H] (hydrogen atom) | 113.2
C-H: NC(=O)c1c[c]c2nc(F)[nH]c2c1 + [H] (hydrogen atom) | 115.1
C-F: NC(=O)c1ccc2n[c][nH]c2c1 + [F] (fluorine atom) | 130.0

## NC(=O)c1ccc2nc(S)[nH]c2c1

S-H: NC(=O)c1ccc2nc([S])[nH]c2c1 + [H] (hydrogen atom) | 80.0
C-S: NC(=O)c1ccc2n[c][nH]c2c1 + [SH] (sulfanyl radical) | 92.1
N-H: NC(=O)c1ccc2c(c1)[N]C(S)=N2 + [H] (hydrogen atom) | 94.7
C-N: [NH2] (amino radical) + O=[C]c1ccc2nc(S)[nH]c2c1 | 97.8
C-C: N[C]=O + Sc1nc2cc[c]cc2[nH]1 | 102.0
N-H: [NH]C(=O)c1ccc2nc(S)[nH]c2c1 + [H] (hydrogen atom) | 110.3
C-H: NC(=O)c1[c]cc2nc(S)[nH]c2c1 + [H] (hydrogen atom) | 111.1
C-H: NC(=O)c1[c]c2[nH]c(S)nc2cc1 + [H] (hydrogen atom) | 112.8
C-H: NC(=O)c1c[c]c2nc(S)[nH]c2c1 + [H] (hydrogen atom) | 114.9

## NC(=O)c1ccc2nc([N+](=O)[O-])[nH]c2c1

C-N: NC(=O)c1ccc2n[c][nH]c2c1 + O=[N+][O-] | 71.1
C-N: [NH2] (amino radical) + O=[C]c1ccc2nc([N+](=O)[O-])[nH]c2c1 | 98.6
C-C: N[C]=O + O=[N+]([O-])c1nc2cc[c]cc2[nH]1 | 101.1
N-H: NC(=O)c1ccc2c(c1)[N]C([N+](=O)[O-])=N2 + [H] (hydrogen atom) | 104.2
N-H: [NH]C(=O)c1ccc2nc([N+](=O)[O-])[nH]c2c1 + [H] (hydrogen atom) | 110.7
C-H: NC(=O)c1[c]cc2nc([N+](=O)[O-])[nH]c2c1 + [H] (hydrogen atom) | 111.4
C-H: NC(=O)c1[c]c2[nH]c([N+](=O)[O-])nc2cc1 + [H] (hydrogen atom) | 113.3
C-H: NC(=O)c1c[c]c2nc([N+](=O)[O-])[nH]c2c1 + [H] (hydrogen atom) | 115.5